Computed heats of reaction (isolated molecules, 298.15 K, ±0.6 kcal/mol):

| reaction | type | heat of reaction (kcal/mol) |
| --- | --- | --- |
| CC(=O)CC=CS + C#N -> CC(O)(C#N)CC=CS | addition of hydrogen cyanide to the carbonyl group | -11.9 |
| CC(=O)CC=CS + [H][H] -> CC(=O)CCCS | hydrogenation of the C=C bond | -28.7 |
| CC(=O)CC=CS + C=CC=C -> CC(=O)CC1CC=CCC1S | Diels-Alder reaction with 1,3-butadiene | -40.1 |
| CC(=O)CC=CS + [H][H] -> CC(O)CC=CS | hydrogenation of the C=O bond | -13.3 |
| CC(=O)CC=CS + C -> CC(C)=O + CC=CS | exchange of groups with methane | 2.9 |
| CC(=O)CC=CS + O -> CC(=O)CCC(O)S | addition of water to the C=C bond | -11.6 |
| CC(=O)CC=CS + Br -> CC(=O)CC(Br)CS | addition of hydrogen bromide to the C=C bond | -17.4 |
| CC(=O)CC=CS + CN -> CN=C(C)CC=CS + O | imine formation with methylamine | -1.2 |
| CC(=O)NC=CC(=O)O + O -> CC(=O)NCC(O)C(=O)O | addition of water to the C=C bond | -3.8 |
| CC(=O)NC=CC(=O)O + Cl -> CC(=O)NC(Cl)CC(=O)O | addition of hydrogen chloride to the C=C bond | -6.5 |
| CC(=O)NC=CC(=O)O + [H][H] -> CC(=O)NCCC(=O)O | hydrogenation of the C=C bond | -20.5 |
| CC(=O)NC=CC(=O)O + ClCl -> O=C(O)C=CNC(=O)CCl + Cl | chlorination of a saturated carbon | -25.0 |
| CC(=O)NC=CC(=O)O + Cl -> CC(=O)NCC(Cl)C(=O)O | addition of hydrogen chloride to the C=C bond | -1.5 |
| CC(=O)NC=CC(=O)O + C -> CC + O=CNC=CC(=O)O | exchange of groups with methane | 9.7 |
| CC(=O)NC=CC(=O)O + Br -> CC(=O)NCC(Br)C(=O)O | addition of hydrogen bromide to the C=C bond | -4.2 |
| CC(=O)NC=CC(=O)O + BrBr -> CC(=O)NC(Br)C(Br)C(=O)O | addition of bromine to the C=C bond | -16.0 |
| CC(=O)NC=CCF + Cl -> CC(=O)NC(Cl)CCF | addition of hydrogen chloride to the C=C bond | -14.7 |
| CC(=O)NC=CCF + C=CC=C -> CC(=O)NC1CC=CCC1CF | Diels-Alder reaction with 1,3-butadiene | -38.6 |
| CC(=O)NC=CCF + Br -> CC(=O)NCC(Br)CF | addition of hydrogen bromide to the C=C bond | -14.5 |
| CC(=O)NC=CCF + BrBr -> CC(=O)NC(Br)C(Br)CF | addition of bromine to the C=C bond | -26.1 |
| CC(=O)NC=CCF + [H][H] -> CC(=O)NCCCF | hydrogenation of the C=C bond | -27.1 |
| CC(=O)NC=CCF + ClCl -> CC(=O)NC=CC(F)Cl + Cl | chlorination of a saturated carbon | -30.7 |
| CC(=O)NC=CCF + O -> CC(=O)NC(O)CCF | addition of water to the C=C bond | -15.5 |
| CC(=O)NC=CCF + ClCl -> O=C(CCl)NC=CCF + Cl | chlorination of a saturated carbon | -26.2 |
| CC(=O)NC=CCN + ClCl -> NCC=CNC(=O)CCl + Cl | chlorination of a saturated carbon | -26.5 |
| CC(=O)NC=CCN + Cl -> CC(=O)NCC(Cl)CN | addition of hydrogen chloride to the C=C bond | -14.7 |
| CC(=O)NC=CCN + Br -> CC(=O)NCC(Br)CN | addition of hydrogen bromide to the C=C bond | -16.6 |
| CC(=O)NC=CCN + ClCl -> CC(=O)NC=CC(N)Cl + Cl | chlorination of a saturated carbon | -31.9 |
| CC(=O)NC=CCN + Cl -> CC(=O)NC(Cl)CCN | addition of hydrogen chloride to the C=C bond | -14.0 |
| CC(=O)NC=CCN + BrBr -> CC(=O)NC(Br)C(Br)CN | addition of bromine to the C=C bond | -24.2 |
| CC(=O)NC=CCN + O -> CC(=O)NC(O)CCN | addition of water to the C=C bond | -11.8 |
| CC(=O)NC=CS + Br -> CC(=O)NC(Br)CS | addition of hydrogen bromide to the C=C bond | -14.7 |
| CC(=O)NC=CS + [H][H] -> CC(=O)NCCS | hydrogenation of the C=C bond | -24.6 |
| CC(=O)NC=CS + C=CC=C -> CC(=O)NC1CC=CCC1S | Diels-Alder reaction with 1,3-butadiene | -37.7 |
| CC(=O)NC=CS + Br -> CC(=O)NCC(S)Br | addition of hydrogen bromide to the C=C bond | -11.3 |
| CC(=O)NC=CS + O -> CC(=O)NCC(O)S | addition of water to the C=C bond | -7.3 |
| CC(=O)NC=CS + O -> CC(=O)O + NC=CS | hydrolysis of the C(=O)-N bond | 3.1 |
| CC(=O)NC=CS + ClCl -> O=C(CCl)NC=CS + Cl | chlorination of a saturated carbon | -26.1 |
| CC(=O)NC=CS + O -> CC(=O)NC(O)CS | addition of water to the C=C bond | -10.9 |
| CC(=O)OC=CC1CC1 + C=CC=C -> CC(=O)OC1CC=CCC1C1CC1 | Diels-Alder reaction with 1,3-butadiene | -41.6 |
| CC(=O)OC=CC1CC1 + O -> CC(=O)O + OC=CC1CC1 | hydrolysis of the C(=O)-O bond | 0.4 |
| CC(=O)OC=CC1CC1 + O -> CC(=O)OC(O)CC1CC1 | addition of water to the C=C bond | -18.0 |
| CC(=O)OC=CC1CC1 + Cl -> CC(=O)OCC(Cl)C1CC1 | addition of hydrogen chloride to the C=C bond | -14.7 |
| CC(=O)OC=CC1CC1 + O -> CC(=O)OCC(O)C1CC1 | addition of water to the C=C bond | -10.0 |
| CC(=O)OC=CC1CC1 + ClCl -> O=C(CCl)OC=CC1CC1 + Cl | chlorination of a saturated carbon | -21.4 |
| CC(=O)OC=CC1CC1 + BrBr -> CC(=O)OC(Br)C(Br)C1CC1 | addition of bromine to the C=C bond | -27.5 |
| CC(=O)OC=CC1CC1 + [H][H] -> CC(=O)OCCC1CC1 | hydrogenation of the C=C bond | -27.9 |